Computed electron affinities of radicals (gas phase, 298.15 K, ±2 kJ/mol)

radical: anion, electron affinity (kJ/mol)
[NH]CC(Cc1ccc(N)cc1)C1CC1: [NH-]CC(Cc1ccc(N)cc1)C1CC1, 95
[NH]CC(N)CCc1ccccc1: [NH-]CC(N)CCc1ccccc1, 102
[NH]CC(CN)CN: [NH-]CC(CN)CN, 107
[NH]CC(Cc1ccc(N)cc1)C(F)F: [NH-]CC(Cc1ccc(N)cc1)C(F)F, 125
[NH]C(CN)CCc1ccccc1: [NH-]C(CN)CCc1ccccc1, 128
[NH]CC(Cc1ccc(Cl)cc1)C1CO1: [NH-]CC(Cc1ccc(Cl)cc1)C1CO1, 130
[NH]CC(Cc1ccncc1)c1ccccc1: [NH-]CC(Cc1ccncc1)c1ccccc1, 138
[NH]CC(F)COC(F)(F)F: [NH-]CC(F)COC(F)(F)F, 142
[NH]CC(N)CCC(=O)O: [NH-]CC(N)CCC(=O)O, 157
[NH]c1ccc(CC(CN)C2CC2)cc1: [NH-]c1ccc(CC(CN)C2CC2)cc1, 158
[NH]CC(CN)c1ccc([N+](=O)[O-])cc1: [NH-]CC(CN)c1ccc([N+](=O)[O-])cc1, 161
[NH]c1ccc(CC(CN)C(F)F)cc1: [NH-]c1ccc(CC(CN)C(F)F)cc1, 174
[NH]CC(Cc1ccncc1)[N+](=O)[O-]: [NH-]CC(Cc1ccncc1)[N+](=O)[O-], 183
NCC(N)C[CH]C(=O)O: NCC(N)C[CH-]C(=O)O, 195
NCC(C[O])CCc1ccccc1: NCC(C[O-])CCc1ccccc1, 219
NCC(N)CCC([O])=O: NCC(N)CCC(=O)[O-], 352